Reaction thermochemistry (calculated, isolated molecules, 298.15 K, machine-learned potential, ±2 kJ/mol)

reaction	type	ΔH (kJ/mol)
C=NC(C)=O + C[SiH3] -> C=NC(=O)C[SiH3] + methane, C	reverse of the exchange of groups with methane	-6.3
OC(Cl)OC(F)(F)F + hydrogen chloride, Cl -> OCOC(F)(F)F + chlorine, ClCl	reverse of the chlorination of a saturated carbon	120.6
CN=CB(O)O + water, O -> O=CB(O)O + methylamine, CN	reverse of the imine formation with methylamine	47.8
CC(C)S + CCN(C)C -> CN(C)CC(C)(C)S + methane, C	reverse of the exchange of groups with methane	-21.1
O=C=C(O)C(F)Cl + hydrogen chloride, Cl -> O=C=C(O)CF + chlorine, ClCl	reverse of the chlorination of a saturated carbon	117.7
CC(N)(Br)C1CC1 -> C=C(N)C1CC1 + hydrogen bromide, Br	reverse of the addition of hydrogen bromide to the C=C bond	81.0
ClC1CC(Cl)C1 -> ClC1C=CC1 + hydrogen chloride, Cl	reverse of the addition of hydrogen chloride to the C=C bond	84.1
acetic acid, CC(=O)O + NC#CC1CS1 -> CC(=O)NC#CC1CS1 + water, O	reverse of the hydrolysis of the C(=O)-N bond	-7.0